## Reaction energies (computed, isolated molecules, 298.15 K, ±0.03 eV)

reaction	reaction enthalpy (eV)
C=CC1CCN([N+](=O)[O-])C(=O)C1 + C=CC=C (1,3-butadiene) ⇌ O=C1CC(C2CC=CCC2)CCN1[N+](=O)[O-]	-1.690
C=CC1CCN([N+](=O)[O-])C(=O)C1 + Br (hydrogen bromide) ⇌ O=C1CC(CCBr)CCN1[N+](=O)[O-]	-0.731
C=CC1CCN([N+](=O)[O-])C(=O)C1 + Cl (hydrogen chloride) ⇌ CC(Cl)C1CCN([N+](=O)[O-])C(=O)C1	-0.739
C=CC1CCN([N+](=O)[O-])C(=O)C1 + O (water) ⇌ O=C1CC(CCO)CCN1[N+](=O)[O-]	-0.382